**Conformers, computed (gas phase, atoms numbered as in the SMILES, hydrogens last, from a machine-learned potential, ±0.1 kcal/mol)**

CC[C@]1(C(C)=O)S[C@H]2C[C@H](S[C@@H](N)S(C)(=O)=O)C[C@@H]21

conformer,shape,relative energy (kcal/mol)
1,C1-C2-C3-C4 -58°; C2-C3-C4-C5 -60°; C9-C10-S11-C12 104°; C10-S11-C12-N13 165°; S11-C12-N13-H33 -60°,0.00
2,C1-C2-C3-C4 -57°; C2-C3-C4-C5 -60°; C9-C10-S11-C12 71°; C10-S11-C12-N13 127°; S11-C12-N13-H33 -59°,0.54
3,C1-C2-C3-C4 -57°; C2-C3-C4-C5 -60°; C9-C10-S11-C12 -44°; C10-S11-C12-N13 133°; S11-C12-N13-H33 40°,0.92
4,C1-C2-C3-C4 68°; C2-C3-C4-C5 -177°; C9-C10-S11-C12 74°; C10-S11-C12-N13 70°; S11-C12-N13-H33 59°,1.98
5,C1-C2-C3-C4 61°; C2-C3-C4-C5 -102°; C9-C10-S11-C12 70°; C10-S11-C12-N13 110°; S11-C12-N13-H33 43°,2.03

CC[C@]1(C(C)C)C[C@H](F)C[C@@H]1C

conformer,shape,relative energy (kcal/mol)
1,C1-C2-C3-C4 57°; C2-C3-C4-C5 61°,0.00
2,C1-C2-C3-C4 53°; C2-C3-C4-C5 177°,0.82
3,C1-C2-C3-C4 -64°; C2-C3-C4-C5 86°,1.72
4,C1-C2-C3-C4 168°; C2-C3-C4-C5 -172°,2.09
5,C1-C2-C3-C4 174°; C2-C3-C4-C5 68°,2.32

CC[C@]1(C(C)C)C[C@@H](F)C[C@H]1C

conformer,shape,relative energy (kcal/mol)
1,C1-C2-C3-C4 -61°; C2-C3-C4-C5 -173°,0.00
2,C1-C2-C3-C4 170°; C2-C3-C4-C5 41°,0.57
3,C1-C2-C3-C4 59°; C2-C3-C4-C5 -76°,0.80
4,C1-C2-C3-C4 167°; C2-C3-C4-C5 47°,1.95
5,C1-C2-C3-C4 -63°; C2-C3-C4-C5 -36°,2.78